Computed geometry and vibrations (isolated molecules, Å, at the energy minimum)

COC(=O)C/N=C(\Cc1ccc(Cl)cc1)OC, C12H14ClNO3

31
COC(=O)C/N=C(\Cc1ccc(Cl)cc1)OC
C 2.17 1.49 2.37
O 0.99 0.69 2.49
C 0.87 -0.26 1.55
O 1.69 -0.47 0.70
C -0.42 -1.02 1.75
N -0.61 -2.04 0.75
C -1.26 -1.75 -0.30
C -1.96 -0.45 -0.65
C -0.97 0.66 -0.93
C -0.00 0.50 -1.93
C 0.94 1.49 -2.17
C 0.91 2.65 -1.41
Cl 2.09 3.88 -1.69
C -0.05 2.84 -0.42
C -0.98 1.83 -0.19
O -1.41 -2.65 -1.29
C -0.74 -3.90 -1.08
H 2.13 2.20 3.19
H 3.06 0.86 2.46
H 2.19 2.00 1.42
H -1.23 -0.28 1.80
H -0.37 -1.50 2.73
H -2.58 -0.64 -1.52
H -2.61 -0.16 0.17
H 0.03 -0.42 -2.50
H 1.69 1.36 -2.93
H -0.06 3.75 0.16
H -1.72 1.97 0.59
H -0.95 -4.48 -1.97
H 0.32 -3.74 -0.95
H -1.13 -4.39 -0.19

Harmonic vibrations (cm^-1): 28, 40, 52, 60, 69, 83, 129, 158, 171, 181, 203, 213, 244, 277, 302, 327, 366, 369, 390, 413, 428, 483, 512, 577, 595, 641, 675, 698, 714, 755, 815, 839, 842, 874, 907, 931, 964, 982, 1025, 1034, 1036, 1057, 1119, 1122, 1135, 1185, 1186, 1192, 1199, 1212, 1223, 1229, 1235, 1258, 1292, 1317, 1341, 1366, 1386, 1440, 1475, 1477, 1482, 1490, 1496, 1498, 1508, 1509, 1531, 1622, 1648, 1729, 1812, 3031, 3060, 3062, 3063, 3086, 3116, 3141, 3144, 3171, 3174, 3177, 3183, 3209, 3215
Zero-point energy: 646 kJ/mol
Entropy at 298.15 K (vibrations below 60 cm^-1 counted as 60): 556.8 J/(mol K)
Rotational constants (GHz): 0.642, 0.298, 0.241

COc1ccccc1Oc1nnn[nH]1, C8H8N4O2

22
COc1ccccc1Oc1nnn[nH]1
C 2.52 -0.57 0.77
O 1.20 -0.81 0.29
C 0.22 -0.03 0.79
C 0.35 0.86 1.85
C -0.75 1.60 2.28
C -1.98 1.46 1.67
C -2.12 0.57 0.60
C -1.03 -0.15 0.17
O -1.19 -1.07 -0.86
C -0.51 -0.80 -1.98
N 0.05 0.32 -2.36
N 0.57 0.04 -3.59
N 0.34 -1.17 -3.94
N -0.35 -1.73 -2.92
H 2.60 -0.81 1.83
H 2.80 0.46 0.59
H 3.16 -1.23 0.20
H 1.31 0.98 2.34
H -0.63 2.28 3.11
H -2.83 2.03 2.01
H -3.06 0.44 0.09
H -0.65 -2.69 -2.94

Harmonic vibrations (cm^-1): 37, 48, 70, 99, 177, 218, 248, 294, 309, 342, 376, 463, 515, 528, 547, 575, 625, 711, 719, 736, 756, 779, 799, 862, 874, 947, 988, 994, 1048, 1056, 1076, 1078, 1130, 1138, 1178, 1183, 1210, 1228, 1278, 1294, 1313, 1345, 1386, 1476, 1490, 1498, 1506, 1517, 1547, 1616, 1645, 1663, 3030, 3104, 3165, 3194, 3206, 3218, 3224, 3680
Zero-point energy: 433 kJ/mol
Entropy at 298.15 K (vibrations below 60 cm^-1 counted as 60): 448.2 J/(mol K)
Rotational constants (GHz): 1.314, 0.522, 0.427

C=C(COC)CO/C=C\Cl, C7H11ClO2

21
C=C(COC)CO/C=C\Cl
C 1.29 -1.70 -1.26
C 0.34 -0.94 -0.71
C 0.03 -0.97 0.76
O -1.34 -1.25 0.92
C -1.76 -1.04 2.25
C -0.49 0.01 -1.52
O -0.45 1.33 -0.97
C 0.75 1.93 -1.07
C 1.10 2.96 -0.31
Cl 0.07 3.60 0.91
H 1.52 -1.63 -2.31
H 1.86 -2.40 -0.67
H 0.64 -1.72 1.26
H 0.26 0.01 1.20
H -1.58 0.00 2.55
H -1.23 -1.70 2.94
H -2.82 -1.25 2.30
H -0.15 0.02 -2.56
H -1.54 -0.28 -1.48
H 1.44 1.55 -1.82
H 2.05 3.47 -0.44

Harmonic vibrations (cm^-1): 13, 31, 71, 90, 103, 150, 189, 221, 264, 338, 360, 430, 461, 515, 591, 680, 714, 734, 795, 876, 890, 941, 974, 995, 1010, 1040, 1069, 1138, 1165, 1187, 1231, 1243, 1264, 1310, 1335, 1365, 1397, 1414, 1463, 1482, 1497, 1500, 1508, 1520, 1700, 1713, 2982, 2998, 3027, 3036, 3057, 3135, 3144, 3144, 3161, 3234, 3252
Zero-point energy: 449 kJ/mol
Entropy at 298.15 K (vibrations below 60 cm^-1 counted as 60): 452.1 J/(mol K)
Rotational constants (GHz): 1.402, 0.687, 0.520

O=C(NC1CCOCC1)[C@]12NCCCN[C@H]1CCN2, C13H24N4O2

43
O=C(NC1CCOCC1)[C@]12NCCCN[C@H]1CCN2
O 1.86 -0.33 0.56
C 0.72 -0.18 0.14
N 0.15 -1.03 -0.73
C 0.81 -2.24 -1.19
C 0.74 -3.36 -0.15
C 1.36 -4.62 -0.72
O 0.72 -5.01 -1.93
C 0.86 -4.02 -2.92
C 0.21 -2.71 -2.50
C -0.21 0.94 0.66
N -1.25 1.16 -0.33
C -2.28 2.14 0.04
C -1.93 3.57 -0.36
C -0.72 4.14 0.36
N 0.47 3.31 0.20
C 0.65 2.17 1.09
C 0.37 2.34 2.59
C 0.05 0.91 3.01
N -0.80 0.47 1.91
H -0.81 -0.83 -0.98
H 1.86 -1.98 -1.34
H 1.26 -3.05 0.75
H -0.31 -3.55 0.09
H 2.43 -4.46 -0.91
H 1.25 -5.46 -0.03
H 1.92 -3.85 -3.13
H 0.39 -4.42 -3.82
H -0.86 -2.87 -2.37
H 0.35 -1.96 -3.28
H -0.80 1.48 -1.17
H -2.44 2.06 1.11
H -3.21 1.85 -0.45
H -2.79 4.21 -0.18
H -1.74 3.59 -1.44
H -0.98 4.31 1.41
H -0.49 5.12 -0.07
H 1.29 3.89 0.25
H 1.69 1.87 0.98
H 1.22 2.77 3.12
H -0.51 2.96 2.77
H 0.98 0.33 3.10
H -0.49 0.85 3.95
H -0.97 -0.53 1.91

Harmonic vibrations (cm^-1): 24, 29, 56, 64, 75, 143, 158, 192, 196, 238, 245, 259, 290, 316, 354, 361, 364, 377, 425, 451, 460, 485, 501, 509, 519, 559, 591, 626, 643, 664, 745, 753, 796, 827, 830, 849, 857, 864, 896, 905, 910, 931, 940, 969, 975, 993, 1001, 1008, 1029, 1041, 1065, 1084, 1108, 1127, 1133, 1135, 1146, 1174, 1179, 1192, 1197, 1200, 1217, 1224, 1238, 1250, 1264, 1271, 1280, 1293, 1317, 1317, 1322, 1335, 1344, 1358, 1370, 1383, 1385, 1388, 1395, 1402, 1414, 1422, 1431, 1450, 1477, 1478, 1490, 1492, 1502, 1503, 1505, 1512, 1513, 1520, 1527, 1544, 1720, 2980, 2984, 2992, 3009, 3017, 3028, 3034, 3042, 3048, 3065, 3068, 3078, 3086, 3087, 3092, 3098, 3102, 3111, 3114, 3122, 3490, 3537, 3568, 3571
Zero-point energy: 1012 kJ/mol
Entropy at 298.15 K (vibrations below 60 cm^-1 counted as 60): 551.1 J/(mol K)
Rotational constants (GHz): 0.846, 0.190, 0.173

O=C(NC1CCOCC1)[C@]12NCCCN[C@@H]1CCN2, C13H24N4O2

43
O=C(NC1CCOCC1)[C@]12NCCCN[C@@H]1CCN2
O -1.55 -0.13 -0.94
C -0.74 -0.14 -0.02
N -0.22 -1.26 0.50
C -0.58 -2.58 0.01
C -0.21 -3.63 1.05
C 1.30 -3.82 1.13
O 1.85 -4.14 -0.13
C 1.62 -3.11 -1.07
C 0.13 -2.89 -1.31
C -0.25 1.16 0.66
N -1.37 1.78 1.36
C -1.93 3.03 0.86
C -2.38 3.07 -0.60
C -1.24 3.34 -1.59
N -0.19 2.33 -1.66
C 0.45 2.07 -0.40
C 1.80 1.38 -0.51
C 2.13 1.02 0.93
N 0.83 0.84 1.61
H 0.38 -1.12 1.30
H -1.66 -2.57 -0.16
H -0.62 -3.36 2.03
H -0.66 -4.58 0.75
H 1.55 -4.63 1.80
H 1.78 -2.90 1.52
H 2.08 -2.18 -0.71
H 2.12 -3.41 -1.99
H -0.29 -3.80 -1.74
H -0.03 -2.07 -2.01
H -2.11 1.11 1.47
H -1.22 3.84 1.05
H -2.79 3.23 1.50
H -3.11 3.87 -0.71
H -2.87 2.13 -0.85
H -1.65 3.45 -2.59
H -0.76 4.29 -1.33
H -0.59 1.46 -2.01
H 0.61 3.03 0.10
H 1.70 0.48 -1.13
H 2.55 2.02 -0.98
H 2.73 0.11 1.01
H 2.70 1.82 1.41
H 0.72 1.47 2.40

Harmonic vibrations (cm^-1): 19, 39, 52, 65, 90, 102, 172, 178, 192, 228, 235, 268, 291, 314, 334, 352, 361, 401, 426, 441, 457, 492, 497, 524, 540, 559, 606, 656, 686, 690, 718, 759, 778, 817, 820, 829, 832, 860, 870, 894, 901, 920, 950, 969, 975, 998, 1016, 1029, 1034, 1061, 1064, 1069, 1080, 1103, 1120, 1129, 1136, 1156, 1169, 1182, 1195, 1212, 1215, 1230, 1239, 1249, 1258, 1269, 1288, 1301, 1308, 1319, 1333, 1347, 1354, 1366, 1368, 1383, 1383, 1390, 1392, 1401, 1404, 1405, 1420, 1433, 1471, 1474, 1487, 1492, 1500, 1504, 1505, 1512, 1528, 1535, 1540, 1552, 1704, 2966, 2978, 3012, 3016, 3023, 3034, 3038, 3044, 3045, 3048, 3073, 3076, 3079, 3082, 3089, 3097, 3105, 3109, 3113, 3125, 3509, 3534, 3552, 3564
Zero-point energy: 1011 kJ/mol
Entropy at 298.15 K (vibrations below 60 cm^-1 counted as 60): 551.0 J/(mol K)
Rotational constants (GHz): 0.769, 0.235, 0.227